Geometry (computed, gas phase, Å, at the energy minimum)

CN(CF)c1cc(Cl)ccc1OC(F)(F)F, C9H8ClF4NO:

Rotational constants (GHz): 0.614, 0.339, 0.241

24
C9H8ClF4NO
O 1.2356 1.0200 1.1853
H -1.1806 -1.4515 -1.7745
C -0.1307 -0.2057 -0.3709
H 0.3700 2.3947 -0.4717
H -3.0281 1.3867 -0.3972
C -2.3899 0.5526 -0.6776
C -0.5795 2.1304 -0.9234
F 1.0403 2.1569 3.0037
H 2.4402 -3.1321 -0.2349
C -0.3272 -1.3686 -1.1193
C 1.9424 -1.1598 0.4744
F -0.3397 0.5319 2.6885
F -2.6173 0.3496 -2.0559
F 1.7054 0.1176 3.1693
C 0.9078 0.9471 2.4932
H -0.4657 2.0843 -2.0084
C 0.5903 -2.4082 -1.0430
H 2.8152 -1.0521 1.1002
C 1.7328 -2.3182 -0.2634
H -2.6887 -0.3637 -0.1756
H -1.3061 2.9026 -0.6781
N -1.0527 0.8597 -0.3769
C 1.0126 -0.1371 0.4336
Cl 0.3137 -3.8371 -1.9774

NC(=O)[C@@H]1CC[C@H](NC(=O)Nc2nn[nH]n2)CN1, C8H14N8O2:

Rotational constants (GHz): 0.552, 0.396, 0.257

32
C8H14N8O2
H -0.1402 -2.6464 -1.3951
C 1.7392 -1.1713 1.8910
O -1.8707 1.9048 -0.4392
H -0.1713 -2.6400 0.3637
O 2.0712 -2.3219 2.1027
C -0.0288 -2.0089 -0.5134
N -0.8043 2.1103 2.3047
H -1.0456 -0.3362 0.4045
H 0.7597 1.2607 -2.3186
N 1.4780 -0.3028 2.9734
H -2.8575 2.5822 -2.6176
C 1.5460 -0.5329 -1.7246
H 1.3937 -1.1365 -2.6303
H -2.0694 -1.2982 -0.6500
C -1.0654 -0.8874 -0.5344
H -2.1731 1.2661 -3.5082
N 0.5882 0.5633 -1.6073
H -1.3712 2.6483 1.6654
H 1.2391 0.3256 0.6033
N 1.6219 -0.6097 0.6651
N -1.1223 1.8889 3.5565
N 0.2146 1.3904 1.8605
C 1.3897 -1.4324 -0.5083
N -0.2840 0.9749 3.9921
C 0.5081 0.6765 2.9358
C -1.6914 1.3397 -1.5032
N -2.2403 1.7911 -2.6582
H 2.5477 -0.1070 -1.7552
H 2.1241 -2.2351 -0.5284
C -0.7992 0.1084 -1.6592
H 1.5382 -0.7855 3.8559
H -1.0247 -0.3789 -2.6234

COc1ccc(/C=N\CC2CCC2)cc1, C13H17NO:

Rotational constants (GHz): 1.751, 0.219, 0.209

32
C13H17NO
C 3.0929 -4.4257 -1.3771
H -1.5511 1.0870 2.9914
C 0.1677 -1.4908 -0.8139
H -3.8048 2.0233 2.5307
H -0.7882 1.4276 -2.2615
C 2.3644 -1.0408 -2.4494
H -0.3409 0.1388 1.1038
C -1.6396 1.5838 2.0228
H 0.9804 -3.4405 -0.4803
H 3.9625 -4.9987 -1.6791
H -2.4110 4.5869 2.1000
C -0.6915 0.8379 -1.3495
H 0.0066 3.0010 2.6823
H 2.1868 -4.9411 -1.6996
C 0.2952 -0.2588 -1.4509
C -2.9545 2.3916 1.9600
C -1.3278 0.5813 0.9282
H -3.2450 2.5485 0.9229
N -1.4179 1.2180 -0.3744
C -0.8730 2.9249 2.0459
H 3.0847 -4.3205 -0.2912
C 1.1196 -2.4946 -0.9801
C 1.4017 -0.0641 -2.2894
O 3.2170 -3.1666 -2.0113
H -2.0642 -0.2280 0.9704
C 2.2283 -2.2650 -1.7900
H -0.6182 3.2270 1.0310
H 1.5041 0.8755 -2.8176
C -2.1777 3.6079 2.5120
H 3.2236 -0.8874 -3.0860
H -2.2340 3.6562 3.5988
H -0.6959 -1.6946 -0.1991

CC(C)[C@@H](CO)n1nnnc1OCc1nncs1, C9H14N6O2S:

Rotational constants (GHz): 0.738, 0.236, 0.210

32
C9H14N6O2S
N -0.2888 -1.7735 -2.4323
H -2.1214 3.4492 -0.3200
S 3.0192 -2.2912 -0.1679
H 5.3314 -1.6473 0.3955
H 0.6439 1.3871 1.3024
C 4.3585 -1.8587 0.8091
N -0.9238 -0.6746 -2.2188
N 4.1153 -1.7974 2.0864
C 0.6707 -2.7226 1.4025
C 0.7544 1.6035 0.2381
C -0.3070 -1.5174 -0.3283
H -0.4582 2.0760 -1.4692
N 0.1209 -2.3355 -1.2630
C -1.2281 3.1404 0.2185
C -1.5440 0.7029 -0.2623
O -2.9067 1.4470 -2.1632
H -0.5203 3.9674 0.1951
N -0.9524 -0.4855 -0.8772
C 2.1181 -2.3746 1.2982
H -3.4852 -0.0206 -0.8139
C -0.5978 1.8991 -0.4012
C -2.9338 0.9235 -0.8568
H -3.4643 1.6469 -0.2420
H -1.6568 0.4487 0.7948
H 0.4395 -2.8715 2.4512
H 1.4113 2.4660 0.1370
H 0.4190 -3.6038 0.8173
N 2.8132 -2.0981 2.3663
H -1.4927 2.9616 1.2632
H 1.2543 0.7549 -0.2297
O -0.1657 -1.6237 0.9848
H -2.4228 0.8216 -2.7144

O=C(N[C@@H]1CCNCCS1)c1cc[nH]n1, C9H14N4OS:

Rotational constants (GHz): 1.062, 0.304, 0.277

29
C9H14N4OS
N -1.8287 0.5997 0.8837
H -2.9113 0.9106 2.6941
C -1.1750 -1.8205 0.8056
C -2.2460 -0.7495 0.5136
H 3.8341 -0.3054 -2.9531
H 3.4030 1.9974 -4.4224
H 0.0738 0.4246 -0.3089
H -3.1883 -1.0452 0.9946
N 1.1393 1.4249 -2.1586
H -1.4031 -2.3718 1.7163
C -1.0812 -0.0848 3.1278
N 1.7007 2.1173 -3.1563
C 2.8402 1.5511 -3.6224
C 1.9514 0.3828 -1.9869
H -2.4286 -0.7271 -0.5595
H -1.6294 -1.0176 3.2501
S 0.5763 -0.4383 2.5089
O 2.4455 -1.6065 -0.8232
H -1.1858 -2.5468 -0.0084
C 0.2456 -1.2771 0.9054
H -2.3821 1.2730 0.3732
C -1.8828 0.9100 2.3033
C 1.6936 -0.6520 -0.9545
H 0.9524 -2.1033 0.8839
H 1.2632 2.9635 -3.4687
N 0.5753 -0.4470 -0.2205
H -1.4691 1.9097 2.4365
H -0.9210 0.3169 4.1283
C 3.0381 0.4116 -2.8818

CCc1cccc(NC(C)=O)n1, C9H12N2O:

Rotational constants (GHz): 1.925, 0.514, 0.420

24
C9H12N2O
H 2.6794 -0.5480 -1.6570
H -4.5274 -1.4948 -1.6223
H 4.2939 0.1434 -1.4607
H 2.5562 1.8255 -0.8813
N 0.4574 0.3828 -0.2780
C -0.6895 0.0031 0.2837
C 2.7794 1.0213 -0.1798
N -1.7004 -0.2116 -0.6590
H 3.6501 -0.9619 -0.2435
C 0.2295 0.1010 2.4651
H -3.2230 -0.8014 -2.6127
O -3.4661 -0.8519 0.6378
H -1.8180 -0.4703 2.0510
C -3.8247 -0.6729 -1.7158
C 1.5067 0.6305 0.5142
C 3.3911 -0.1579 -0.9318
H -4.3938 0.2513 -1.8066
C 1.4324 0.5011 1.8969
H 3.4867 1.4085 0.5536
H 0.1411 -0.0089 3.5367
C -2.9975 -0.6036 -0.4554
H 2.2983 0.7112 2.5079
C -0.8664 -0.1585 1.6586
H -1.3954 -0.0382 -1.6017